Calculated conformers (isolated molecules, atoms numbered as in the SMILES, hydrogens last, machine-learned potential, ±0.1 kcal/mol)

**COC(=O)[C@@H]1CCC[C@@H](C(C)C)N1**

{"conformer": "1", "shape": "C1-O2-C3-O4 1°; O2-C3-C5-C6 -41°; C8-C9-C10-C11 -180°; C3 on C5 axial; C10 on C9 equatorial", "relative_energy_kcal_per_mol": 0.00}
{"conformer": "2", "shape": "C1-O2-C3-O4 0°; O2-C3-C5-C6 -41°; C8-C9-C10-C11 -176°; C3 on C5 axial; C10 on C9 equatorial", "relative_energy_kcal_per_mol": 0.09}
{"conformer": "3", "shape": "C1-O2-C3-O4 0°; O2-C3-C5-C6 164°; C8-C9-C10-C11 -179°; C3 on C5 axial; C10 on C9 equatorial", "relative_energy_kcal_per_mol": 0.33}
{"conformer": "4", "shape": "C1-O2-C3-O4 0°; O2-C3-C5-C6 162°; C8-C9-C10-C11 56°; C3 on C5 axial; C10 on C9 equatorial", "relative_energy_kcal_per_mol": 0.39}
{"conformer": "5", "shape": "C1-O2-C3-O4 -1°; O2-C3-C5-C6 -76°; C8-C9-C10-C11 -179°; hydrogen bond N13-H···O4 2.19 Å", "relative_energy_kcal_per_mol": 4.61}

**COC(=O)[C@@H]1CCC[C@H](C(C)C)N1**

{"conformer": "1", "shape": "C1-O2-C3-O4 1°; O2-C3-C5-C6 -40°; C8-C9-C10-C11 -59°; C3 on C5 equatorial; C10 on C9 equatorial", "relative_energy_kcal_per_mol": 0.00}
{"conformer": "2", "shape": "C1-O2-C3-O4 1°; O2-C3-C5-C6 -38°; C8-C9-C10-C11 174°; C3 on C5 equatorial; C10 on C9 equatorial", "relative_energy_kcal_per_mol": 0.06}
{"conformer": "3", "shape": "C1-O2-C3-O4 1°; O2-C3-C5-C6 165°; C8-C9-C10-C11 58°; C3 on C5 equatorial; C10 on C9 equatorial", "relative_energy_kcal_per_mol": 0.25}
{"conformer": "4", "shape": "C1-O2-C3-O4 -1°; O2-C3-C5-C6 -87°; C8-C9-C10-C11 177°; C3 on C5 equatorial; C10 on C9 equatorial", "relative_energy_kcal_per_mol": 0.29}
{"conformer": "5", "shape": "C1-O2-C3-O4 1°; O2-C3-C5-C6 166°; C8-C9-C10-C11 171°; C3 on C5 equatorial; C10 on C9 equatorial", "relative_energy_kcal_per_mol": 0.41}

**NS(=O)(=O)c1noc2c1C[C@@H]1CCO[C@@H]1C2**

{"conformer": "1", "shape": "H17-N1-S2-O3 -179°; N1-S2-C5-N6 -4°", "relative_energy_kcal_per_mol": 0.00}
{"conformer": "2", "shape": "H17-N1-S2-O3 179°; N1-S2-C5-N6 -1°", "relative_energy_kcal_per_mol": 0.98}
{"conformer": "3", "shape": "H17-N1-S2-O3 -146°; N1-S2-C5-N6 -104°", "relative_energy_kcal_per_mol": 2.82}

**O=C(O)[C@@H](O)NC1CCC1**

{"conformer": "1", "shape": "O1-C2-O3-H11 -172°; O1-C2-C4-O5 20°; C2-C4-O5-H13 -15°; C2-C4-N6-C7 -74°; C4-N6-C7-C8 -81°; hydrogen bond O3-H···N6 2.06 Å; hydrogen bond O5-H···O1 2.09 Å", "relative_energy_kcal_per_mol": 0.00}
{"conformer": "2", "shape": "O1-C2-O3-H11 -172°; O1-C2-C4-O5 22°; C2-C4-O5-H13 -17°; C2-C4-N6-C7 166°; C4-N6-C7-C8 179°; hydrogen bond O3-H···N6 2.05 Å; hydrogen bond O5-H···O1 2.10 Å", "relative_energy_kcal_per_mol": 0.00}
{"conformer": "3", "shape": "O1-C2-O3-H11 -172°; O1-C2-C4-O5 21°; C2-C4-O5-H13 -17°; C2-C4-N6-C7 167°; C4-N6-C7-C8 -175°; hydrogen bond O3-H···N6 2.05 Å; hydrogen bond O5-H···O1 2.10 Å", "relative_energy_kcal_per_mol": 0.39}
{"conformer": "4", "shape": "O1-C2-O3-H11 -171°; O1-C2-C4-O5 22°; C2-C4-O5-H13 -16°; C2-C4-N6-C7 166°; C4-N6-C7-C8 -81°; hydrogen bond O3-H···N6 2.04 Å; hydrogen bond O5-H···O1 2.11 Å", "relative_energy_kcal_per_mol": 1.27}
{"conformer": "5", "shape": "O1-C2-O3-H11 -1°; O1-C2-C4-O5 -16°; C2-C4-O5-H13 19°; C2-C4-N6-C7 -64°; C4-N6-C7-C8 180°; hydrogen bond O5-H···O1 2.10 Å", "relative_energy_kcal_per_mol": 1.98}